# Calculated conformers of C=C[C@@H](S[C@@]1(C)[C@H](F)COC[C@]1(F)[C@H](O)C(C)=O)P(C)C (gas phase, atoms numbered as in the SMILES, hydrogens last, ±0.4 kJ/mol)

| conformer | shape | energy above the lowest (kJ/mol) |
| --- | --- | --- |
| 1 | C1-C2-C3-S4 129°; C2-C3-S4-C5 -106°; C3-S4-C5-C6 -179°; C11-C12-C14-O15 -174°; C12-C14-O15-H35 13°; S4 on C5 equatorial; C6 on C5 axial; F8 on C7 equatorial; F13 on C12 axial; C14 on C12 equatorial | 0.00 |
| 2 | C1-C2-C3-S4 -41°; C2-C3-S4-C5 -101°; C3-S4-C5-C6 -177°; C11-C12-C14-O15 -164°; C12-C14-O15-H35 -14°; S4 on C5 equatorial; C6 on C5 axial; F8 on C7 equatorial; F13 on C12 axial; C14 on C12 equatorial | 3.52 |
| 3 | C1-C2-C3-S4 127°; C2-C3-S4-C5 -122°; C3-S4-C5-C6 -173°; C11-C12-C14-O15 -164°; C12-C14-O15-H35 -14°; S4 on C5 equatorial; C6 on C5 axial; F8 on C7 equatorial; F13 on C12 axial; C14 on C12 equatorial | 4.31 |
| 4 | C1-C2-C3-S4 125°; C2-C3-S4-C5 -109°; C3-S4-C5-C6 -44°; C11-C12-C14-O15 -163°; C12-C14-O15-H35 -17°; S4 on C5 equatorial; C6 on C5 axial; F8 on C7 equatorial; F13 on C12 axial; C14 on C12 equatorial | 8.35 |
| 5 | C1-C2-C3-S4 134°; C2-C3-S4-C5 -77°; C3-S4-C5-C6 -140°; C11-C12-C14-O15 76°; C12-C14-O15-H35 47°; S4 on C5 equatorial; C6 on C5 axial; F8 on C7 equatorial; F13 on C12 axial; C14 on C12 equatorial | 12.38 |